Computed conformers of C=C[C@@H]1CC[C@H](O[C@@H]2CCCCS2)CC[C@@H]2CC[C@@H](CO)N[C@@]21C (gas phase, atoms numbered as in the SMILES, hydrogens last, ±0.4 kJ/mol):

conformer  shape                                                                                                                                                                                                                                        ΔE (kJ/mol)
1          C1-C2-C3-C4 32°; C5-C6-O7-C8 -87°; C6-O7-C8-C9 -171°; C18-C19-C20-O21 63°; C19-C20-O21-H55 38°; O7 on C8 equatorial; C15 on C16 equatorial; C20 on C19 equatorial; C24 on C23 equatorial; C3 on C23 axial; hydrogen bond O21-H···N22 2.21 Å  0.00
2          C1-C2-C3-C4 -104°; C5-C6-O7-C8 80°; C6-O7-C8-C9 -172°; C18-C19-C20-O21 63°; C19-C20-O21-H55 169°                                                                                                                                             9.05
3          C1-C2-C3-C4 -110°; C5-C6-O7-C8 117°; C6-O7-C8-C9 -171°; C18-C19-C20-O21 63°; C19-C20-O21-H55 172°; hydrogen bond N22-H···O21 2.28 Å                                                                                                          14.46
4          C1-C2-C3-C4 -111°; C5-C6-O7-C8 173°; C6-O7-C8-C9 -62°; C18-C19-C20-O21 179°; C19-C20-O21-H55 69°                                                                                                                                             15.10
5          C1-C2-C3-C4 27°; C5-C6-O7-C8 132°; C6-O7-C8-C9 60°; C18-C19-C20-O21 58°; C19-C20-O21-H55 178°                                                                                                                                                19.28